**Calculated enthalpies of isomers (isolated molecules, 298.15 K, ±3 kJ/mol)**

C17H26N4O:

isomer                                           ΔH relative to the lowest isomer listed (kJ/mol)
N[C@@H]1CCc2cccc(CNC(=O)N[C@@H]3CCCNC3)c2C1      0
N[C@@]12CCCCN[C@@H]1CC[C@@H](NC(=O)c1ccccc1)CN2  75

C10H14O2:

isomer                          ΔH relative to the lowest isomer listed (kJ/mol)
C=C[C@@H]1C[C@H](C(C)=O)CCC1=O  0
CCOc1cccc(OCC)c1                10
CC(=O)C[C@H]1C=C[C@@H](CO)C=C1  44
C=CC(=O)CCC(=O)C1CCC1           87
OC[C@@H]1CC[C@H]1Cc1ccco1       93
CC(C)(C)c1ccc([C@@H]2CO2)o1     107
C=CC[C@@H](C)OC(=O)CC#CC        132
C=CO[C@@H](/C=C/C(C)=O)C1CC1    182